Calculated positions (Å) and forces (eV/Å, ±0.009), distorted molecules. Atoms in the order of the SMILES, hydrogens last

## CP(C)CN=[N+]=[N-]

Energy above the relaxed shape: 6.991 eV

atom x y z Fx Fy Fz
C1 -1.000 -0.664 1.264 1.247 -12.709 8.277
P2 -1.424 0.381 0.220 0.515 10.557 -6.594
C3 -1.153 -0.259 -1.416 -1.694 -7.638 0.262
C4 0.564 1.412 0.157 -2.073 -8.503 7.112
N5 1.498 0.002 -0.170 2.320 4.266 1.971
N6 2.749 0.454 0.003 1.287 -0.703 -1.656
N7 3.909 0.678 -0.082 -4.634 -0.798 0.770
H8 -2.147 -1.451 1.254 2.972 1.977 0.398
H9 -0.857 -0.405 2.344 -0.843 0.540 -0.998
H10 -0.197 -1.584 1.289 -1.427 2.300 -1.170
H11 -2.170 -1.169 -1.333 1.754 2.845 -0.975
H12 -1.080 0.219 -2.411 -0.338 -0.087 1.051
H13 -0.529 -1.315 -1.329 -0.217 3.087 -0.496
H14 0.631 1.933 1.101 0.819 -0.228 0.058
H15 0.576 1.867 -0.638 0.311 5.094 -8.007

## O=C[C@H](/C=C\S)C1CC1

Energy above the relaxed shape: 3.177 eV

atom x y z Fx Fy Fz
O1 1.504 2.160 -0.834 -0.705 -1.869 1.727
C2 0.881 1.557 0.068 0.205 4.613 -0.940
C3 0.131 0.354 -0.102 -4.287 0.808 3.997
C4 -1.327 0.658 -0.275 1.341 2.480 -6.586
C5 -1.710 1.070 -1.548 -4.635 -0.670 2.605
S6 -0.954 1.297 -2.966 4.339 0.789 -1.559
C7 0.079 -0.545 1.015 3.483 -1.682 6.210
C8 1.480 -1.323 1.304 -4.113 -0.442 -2.267
C9 0.114 -2.060 0.976 0.946 0.263 -2.342
H10 0.523 2.153 0.926 0.763 -0.047 0.419
H11 0.545 -0.101 -0.828 2.288 -3.503 -5.809
H12 -2.165 0.473 0.247 -1.850 -0.846 2.988
H13 -2.890 1.196 -1.858 2.697 -0.443 1.480
H14 0.410 1.387 -2.413 -1.955 -0.101 -1.174
H15 -0.233 -0.081 2.033 0.124 -0.763 -1.969
H16 2.222 -1.389 0.563 0.534 0.266 -1.153
H17 1.868 -1.469 2.232 0.516 -0.071 2.665
H18 -0.307 -2.723 1.773 0.115 0.985 -1.010
H19 0.025 -2.407 -0.157 0.195 0.233 2.719